# Calculated electron affinities of radicals (gas phase, 298.15 K, ±0.4 kcal/mol)

radical	anion	electron affinity (kcal/mol)
COCC[S]	COCC[S-]	49.0